## Calculated conformers (isolated molecules, atoms numbered as in the SMILES, hydrogens last, ±0.4 kJ/mol)

### CC[C@@H](NC(=O)CF)C(=O)c1cnnc(C)c1

conformer: shape | energy above the lowest (kJ/mol)
1: C1-C2-C3-N4 -64°; C2-C3-N4-C5 -80°; C3-N4-C5-O6 3°; N4-C5-C7-F8 1°; C2-C3-C9-O10 -110° | 0.00
2: C1-C2-C3-N4 64°; C2-C3-N4-C5 -103°; C3-N4-C5-O6 7°; N4-C5-C7-F8 3°; C2-C3-C9-O10 -102° | 1.47
3: C1-C2-C3-N4 63°; C2-C3-N4-C5 -118°; C3-N4-C5-O6 -5°; N4-C5-C7-F8 -4°; C2-C3-C9-O10 -14° | 1.70
4: C1-C2-C3-N4 62°; C2-C3-N4-C5 -110°; C3-N4-C5-O6 -6°; N4-C5-C7-F8 -4°; C2-C3-C9-O10 -6° | 4.30
5: C1-C2-C3-N4 178°; C2-C3-N4-C5 -153°; C3-N4-C5-O6 5°; N4-C5-C7-F8 3°; C2-C3-C9-O10 -64° | 7.99

### CC[C@@H](NC(=O)OC(=O)c1nnns1)[C@@H](O)OC[C@@H](CCO)NN

1: C1-C2-C3-N4 66°; C2-C3-N4-C5 -101°; C3-N4-C5-O6 -5°; N4-C5-O7-C8 116°; C5-O7-C8-O9 -13°; hydrogen bond N23-H···O22 2.11 Å | 0.00
2: C1-C2-C3-N4 -179°; C2-C3-N4-C5 -126°; C3-N4-C5-O6 15°; N4-C5-O7-C8 83°; C5-O7-C8-O9 -7°; hydrogen bond O16-H···O9 2.09 Å; hydrogen bond N23-H···O22 2.22 Å | 2.87
3: C1-C2-C3-N4 -63°; C2-C3-N4-C5 -133°; C3-N4-C5-O6 8°; N4-C5-O7-C8 159°; C5-O7-C8-O9 141° | 3.43
4: C1-C2-C3-N4 63°; C2-C3-N4-C5 -101°; C3-N4-C5-O6 -2°; N4-C5-O7-C8 129°; C5-O7-C8-O9 -16° | 10.82
5: C1-C2-C3-N4 52°; C2-C3-N4-C5 49°; C3-N4-C5-O6 3°; N4-C5-O7-C8 -2°; C5-O7-C8-O9 0°; hydrogen bond N4-H···O9 1.87 Å; hydrogen bond O16-H···O6 2.04 Å | 13.77

### CC[C@@H](NC(=O)OC(=O)c1nnns1)[C@@H](O)OC[C@H](CCO)NN

1: C1-C2-C3-N4 64°; C2-C3-N4-C5 -162°; C3-N4-C5-O6 0°; N4-C5-O7-C8 136°; C5-O7-C8-O9 -19°; hydrogen bond O16-H···O6 1.94 Å | 0.00
2: C1-C2-C3-N4 67°; C2-C3-N4-C5 -161°; C3-N4-C5-O6 8°; N4-C5-O7-C8 -140°; C5-O7-C8-O9 20°; hydrogen bond N24-H···O6 2.22 Å | 0.18
3: C1-C2-C3-N4 -66°; C2-C3-N4-C5 -176°; C3-N4-C5-O6 11°; N4-C5-O7-C8 -167°; C5-O7-C8-O9 36°; hydrogen bond O16-H···O6 1.93 Å | 9.11
4: C1-C2-C3-N4 177°; C2-C3-N4-C5 -162°; C3-N4-C5-O6 -159°; N4-C5-O7-C8 -165°; C5-O7-C8-O9 -132° | 15.84
5: C1-C2-C3-N4 180°; C2-C3-N4-C5 -87°; C3-N4-C5-O6 -12°; N4-C5-O7-C8 129°; C5-O7-C8-O9 -18° | 16.54

### CC[C@@H](NC)S(=O)(=O)CS(=O)(=O)c1cc(CN)no1

1: C1-C2-C3-N4 -57°; C2-C3-N4-C5 -169°; C2-C3-S6-O7 31°; C3-S6-C9-S10 -71°; S6-C9-S10-O11 44° | 0.00
2: C1-C2-C3-N4 -49°; C2-C3-N4-C5 -71°; C2-C3-S6-O7 -79°; C3-S6-C9-S10 -77°; S6-C9-S10-O11 -82° | 3.65
3: C1-C2-C3-N4 -80°; C2-C3-N4-C5 37°; C2-C3-S6-O7 53°; C3-S6-C9-S10 -73°; S6-C9-S10-O11 46° | 6.91
4: C1-C2-C3-N4 -55°; C2-C3-N4-C5 -73°; C2-C3-S6-O7 -97°; C3-S6-C9-S10 52°; S6-C9-S10-O11 168° | 8.46
5: C1-C2-C3-N4 64°; C2-C3-N4-C5 -102°; C2-C3-S6-O7 -66°; C3-S6-C9-S10 160°; S6-C9-S10-O11 44° | 12.52

### CC[C@@H](N[C@@H]1COC[C@@H](OC)C1)c1ncco1

1: C1-C2-C3-N4 64°; C2-C3-N4-C5 176°; C3-N4-C5-C6 -180°; C8-C9-O10-C11 -65°; C2-C3-C13-N14 112°; N4 on C5 equatorial; O10 on C9 axial | 0.00
2: C1-C2-C3-N4 177°; C2-C3-N4-C5 176°; C3-N4-C5-C6 -173°; C8-C9-O10-C11 71°; C2-C3-C13-N14 -62°; N4 on C5 equatorial; O10 on C9 axial | 8.35
3: C1-C2-C3-N4 -54°; C2-C3-N4-C5 -77°; C3-N4-C5-C6 -76°; C8-C9-O10-C11 -64°; C2-C3-C13-N14 20°; N4 on C5 equatorial; O10 on C9 axial | 9.25
4: C1-C2-C3-N4 179°; C2-C3-N4-C5 -173°; C3-N4-C5-C6 41°; C8-C9-O10-C11 -163°; C2-C3-C13-N14 120°; N4 on C5 equatorial; O10 on C9 axial | 10.47
5: C1-C2-C3-N4 -179°; C2-C3-N4-C5 -67°; C3-N4-C5-C6 -133°; C8-C9-O10-C11 -63°; C2-C3-C13-N14 135°; N4 on C5 equatorial; O10 on C9 axial | 11.39

### CC[C@@H](N[C@@H]1COC[C@H](OC)C1)c1ncco1

1: C1-C2-C3-N4 65°; C2-C3-N4-C5 -178°; C3-N4-C5-C6 -180°; C8-C9-O10-C11 165°; C2-C3-C13-N14 -89°; N4 on C5 equatorial; O10 on C9 equatorial | 0.00
2: C1-C2-C3-N4 178°; C2-C3-N4-C5 179°; C3-N4-C5-C6 -178°; C8-C9-O10-C11 69°; C2-C3-C13-N14 -75° | 22.82
3: C1-C2-C3-N4 64°; C2-C3-N4-C5 -175°; C3-N4-C5-C6 -180°; C8-C9-O10-C11 61°; C2-C3-C13-N14 -92° | 24.12
4: C1-C2-C3-N4 64°; C2-C3-N4-C5 -169°; C3-N4-C5-C6 -72°; C8-C9-O10-C11 174°; C2-C3-C13-N14 119° | 24.20
5: C1-C2-C3-N4 -179°; C2-C3-N4-C5 -164°; C3-N4-C5-C6 -80°; C8-C9-O10-C11 79°; C2-C3-C13-N14 121° | 26.12